# Calculated tautomeric equilibria (isolated molecules, 298.15 K, machine-learned potential, ±0.5 kcal/mol)

tautomer A: tautomer B; ΔH (A to B) (kcal/mol); ΔG (A to B) (kcal/mol); B at equilibrium (%)
- CCc1nccc([N+](=O)[O-])n1: CC=C1N=C([N+](=O)[O-])C=CN1; 20.9; 20.4; <1
- CCc1nccc([N+](=O)[O-])n1: CC=C1N=CC=C([N+](=O)[O-])N1; 21.6; 21.0; <1